Calculated conformers (gas phase, atoms numbered as in the SMILES, hydrogens last, machine-learned potential, ±0.4 kJ/mol):

COC(CCCl)(OC)c1ccc(C)cc1

{"conformer": "1", "shape": "C1-O2-C3-C4 -57°; O2-C3-C4-C5 -57°; C3-C4-C5-Cl6 177°; O2-C3-O7-C8 59°; O2-C3-C9-C10 -171°", "delta_e_kj_per_mol": 0.00}
{"conformer": "2", "shape": "C1-O2-C3-C4 -172°; O2-C3-C4-C5 -63°; C3-C4-C5-Cl6 177°; O2-C3-O7-C8 -62°; O2-C3-C9-C10 -157°", "delta_e_kj_per_mol": 4.81}
{"conformer": "3", "shape": "C1-O2-C3-C4 -179°; O2-C3-C4-C5 174°; C3-C4-C5-Cl6 87°; O2-C3-O7-C8 -58°; O2-C3-C9-C10 47°", "delta_e_kj_per_mol": 8.90}
{"conformer": "4", "shape": "C1-O2-C3-C4 179°; O2-C3-C4-C5 -29°; C3-C4-C5-Cl6 -177°; O2-C3-O7-C8 62°; O2-C3-C9-C10 -42°", "delta_e_kj_per_mol": 12.98}
{"conformer": "5", "shape": "C1-O2-C3-C4 57°; O2-C3-C4-C5 163°; C3-C4-C5-Cl6 72°; O2-C3-O7-C8 -53°; O2-C3-C9-C10 -30°", "delta_e_kj_per_mol": 13.53}

COC(CCCl)(OC)c1ccc(N)cc1

{"conformer": "1", "shape": "C1-O2-C3-C4 57°; O2-C3-C4-C5 57°; C3-C4-C5-Cl6 -178°; O2-C3-O7-C8 -59°; O2-C3-C9-C10 -11°", "delta_e_kj_per_mol": 0.00}
{"conformer": "2", "shape": "C1-O2-C3-C4 -55°; O2-C3-C4-C5 -177°; C3-C4-C5-Cl6 -177°; O2-C3-O7-C8 52°; O2-C3-C9-C10 -150°", "delta_e_kj_per_mol": 5.09}
{"conformer": "3", "shape": "C1-O2-C3-C4 -178°; O2-C3-C4-C5 29°; C3-C4-C5-Cl6 176°; O2-C3-O7-C8 -62°; O2-C3-C9-C10 -140°", "delta_e_kj_per_mol": 13.61}
{"conformer": "4", "shape": "C1-O2-C3-C4 -173°; O2-C3-C4-C5 -77°; C3-C4-C5-Cl6 72°; O2-C3-O7-C8 -60°; O2-C3-C9-C10 -150°", "delta_e_kj_per_mol": 13.84}
{"conformer": "5", "shape": "C1-O2-C3-C4 -54°; O2-C3-C4-C5 -56°; C3-C4-C5-Cl6 175°; O2-C3-O7-C8 -61°; O2-C3-C9-C10 15°", "delta_e_kj_per_mol": 16.17}

COC(CCCl)OC

{"conformer": "1", "shape": "C1-O2-C3-C4 -59°; O2-C3-C4-C5 -172°; C3-C4-C5-Cl6 65°; O2-C3-O7-C8 65°", "delta_e_kj_per_mol": 0.00}
{"conformer": "2", "shape": "C1-O2-C3-C4 -171°; O2-C3-C4-C5 -176°; C3-C4-C5-Cl6 -178°; O2-C3-O7-C8 60°", "delta_e_kj_per_mol": 2.36}
{"conformer": "3", "shape": "C1-O2-C3-C4 -59°; O2-C3-C4-C5 -171°; C3-C4-C5-Cl6 175°; O2-C3-O7-C8 64°", "delta_e_kj_per_mol": 2.60}
{"conformer": "4", "shape": "C1-O2-C3-C4 91°; O2-C3-C4-C5 -179°; C3-C4-C5-Cl6 66°; O2-C3-O7-C8 68°", "delta_e_kj_per_mol": 3.36}
{"conformer": "5", "shape": "C1-O2-C3-C4 84°; O2-C3-C4-C5 61°; C3-C4-C5-Cl6 -177°; O2-C3-O7-C8 65°", "delta_e_kj_per_mol": 5.92}

COC(CCF)(OC)[C@H]1CO1

{"conformer": "1", "shape": "C1-O2-C3-C4 -179°; O2-C3-C4-C5 -176°; C3-C4-C5-F6 173°; O2-C3-O7-C8 62°; O2-C3-C9-C10 104°", "delta_e_kj_per_mol": 0.00}
{"conformer": "2", "shape": "C1-O2-C3-C4 177°; O2-C3-C4-C5 -61°; C3-C4-C5-F6 -75°; O2-C3-O7-C8 -58°; O2-C3-C9-C10 -153°", "delta_e_kj_per_mol": 1.69}
{"conformer": "3", "shape": "C1-O2-C3-C4 60°; O2-C3-C4-C5 48°; C3-C4-C5-F6 -174°; O2-C3-O7-C8 -60°; O2-C3-C9-C10 170°", "delta_e_kj_per_mol": 4.97}
{"conformer": "4", "shape": "C1-O2-C3-C4 59°; O2-C3-C4-C5 178°; C3-C4-C5-F6 175°; O2-C3-O7-C8 -60°; O2-C3-C9-C10 -32°", "delta_e_kj_per_mol": 5.26}
{"conformer": "5", "shape": "C1-O2-C3-C4 -178°; O2-C3-C4-C5 -29°; C3-C4-C5-F6 -177°; O2-C3-O7-C8 66°; O2-C3-C9-C10 111°", "delta_e_kj_per_mol": 10.07}

COC(CCF)(OC)Oc1ccccc1

{"conformer": "1", "shape": "C1-O2-C3-C4 -64°; O2-C3-C4-C5 -52°; C3-C4-C5-F6 82°; O2-C3-O7-C8 -54°; O2-C3-O9-C10 -171°", "delta_e_kj_per_mol": 0.00}
{"conformer": "2", "shape": "C1-O2-C3-C4 64°; O2-C3-C4-C5 60°; C3-C4-C5-F6 83°; O2-C3-O7-C8 175°; O2-C3-O9-C10 -57°", "delta_e_kj_per_mol": 4.66}
{"conformer": "3", "shape": "C1-O2-C3-C4 -175°; O2-C3-C4-C5 -174°; C3-C4-C5-F6 -76°; O2-C3-O7-C8 57°; O2-C3-O9-C10 -66°", "delta_e_kj_per_mol": 5.91}
{"conformer": "4", "shape": "C1-O2-C3-C4 61°; O2-C3-C4-C5 168°; C3-C4-C5-F6 -84°; O2-C3-O7-C8 -53°; O2-C3-O9-C10 -59°", "delta_e_kj_per_mol": 7.58}
{"conformer": "5", "shape": "C1-O2-C3-C4 -174°; O2-C3-C4-C5 -173°; C3-C4-C5-F6 -173°; O2-C3-O7-C8 107°; O2-C3-O9-C10 66°", "delta_e_kj_per_mol": 8.05}

COC(CCF)(OC)[N+](=O)[O-]

{"conformer": "1", "shape": "C1-O2-C3-C4 -173°; O2-C3-C4-C5 67°; C3-C4-C5-F6 80°; O2-C3-O7-C8 -180°; O2-C3-N9-O10 -88°", "delta_e_kj_per_mol": 0.00}
{"conformer": "2", "shape": "C1-O2-C3-C4 169°; O2-C3-C4-C5 50°; C3-C4-C5-F6 178°; O2-C3-O7-C8 156°; O2-C3-N9-O10 -6°", "delta_e_kj_per_mol": 4.16}
{"conformer": "3", "shape": "C1-O2-C3-C4 -158°; O2-C3-C4-C5 64°; C3-C4-C5-F6 177°; O2-C3-O7-C8 -178°; O2-C3-N9-O10 -37°", "delta_e_kj_per_mol": 6.70}
{"conformer": "4", "shape": "C1-O2-C3-C4 63°; O2-C3-C4-C5 51°; C3-C4-C5-F6 -176°; O2-C3-O7-C8 -54°; O2-C3-N9-O10 167°", "delta_e_kj_per_mol": 7.42}
{"conformer": "5", "shape": "C1-O2-C3-C4 -146°; O2-C3-C4-C5 -172°; C3-C4-C5-F6 -66°; O2-C3-O7-C8 -40°; O2-C3-N9-O10 115°", "delta_e_kj_per_mol": 11.63}